## Bond lengths and angles of CC(=O)CSSCC1CCC1 (computed, gas phase, atoms numbered as in the SMILES, hydrogens last)

bond: length (Å)
C1-C2: 1.503
C2=O3: 1.211
C2-C4: 1.517
C4-S5: 1.816
S5-S6: 2.032
S6-C7: 1.818
C7-C8: 1.507
C8-C9: 1.544
C9-C10: 1.545
C10-C11: 1.544
C11-C8: 1.548
C1-H12: 1.086
C1-H13: 1.090
C1-H14: 1.089
C4-H15: 1.086
C4-H16: 1.094
C7-H17: 1.094
C7-H18: 1.090
C8-H19: 1.092
C9-H20: 1.087
C9-H21: 1.091
C10-H22: 1.089
C10-H23: 1.087
C11-H24: 1.088
C11-H25: 1.091

angle: value (degrees)
C1-C2-O3: 122.3
C1-C2-C4: 118.1
O3-C2-C4: 119.6
C2-C4-S5: 114.1
C4-S5-S6: 103.7
S5-S6-C7: 104.0
S6-C7-C8: 114.4
C7-C8-C9: 119.2
C7-C8-C11: 118.0
C9-C8-C11: 88.2
C8-C9-C10: 88.0
C9-C10-C11: 88.3
C10-C11-C8: 87.9